**Geometry and vibrations (calculated, gas phase, Å, at the energy minimum)**

CS(=O)(=O)[C@@H]1CC[C@H](C(=O)O)C1, C7H12O4S

Frequencies (harmonic, cm-1): 60, 75, 110, 150, 180, 208, 241, 256, 289, 320, 349, 367, 464, 483, 507, 534, 599, 641, 665, 729, 778, 788, 810, 826, 920, 946, 969, 971, 985, 1004, 1023, 1089, 1115, 1168, 1170, 1194, 1199, 1225, 1240, 1287, 1314, 1323, 1336, 1349, 1355, 1365, 1368, 1410, 1459, 1472, 1492, 1500, 1515, 1799, 3055, 3058, 3061, 3069, 3092, 3100, 3118, 3138, 3158, 3163, 3176, 3774
Zero-point energy: 5.329 eV
Entropy at 298.15 K (vibrations below 60 cm^-1 counted as 60): 443.4 J/(mol K)
Rotational constants (GHz): 1.310, 0.748, 0.634

24
CS(=O)(=O)[C@@H]1CC[C@H](C(=O)O)C1 C7H12O4S
C 0.07 1.96 0.16
H -1.94 -2.05 2.32
O 1.17 -0.50 1.40
H 0.83 2.34 0.85
H -1.09 0.73 -2.01
H -0.25 2.79 -0.47
C 0.62 0.87 -0.77
C -1.50 -1.22 0.71
H -0.84 0.97 1.87
H 1.20 1.27 -1.60
S 1.79 -0.12 0.16
O 3.02 0.61 0.19
H 2.85 -2.10 -0.30
H -2.60 0.22 -0.30
H 2.34 -1.30 -1.81
O -1.12 -2.26 0.22
H 1.13 -2.18 -0.78
H -0.46 -0.87 -1.62
C 2.04 -1.58 -0.80
O -2.01 -1.16 1.95
C -0.64 0.13 -1.22
H -1.94 2.03 1.00
C -1.12 1.32 0.88
C -1.55 0.11 0.00

C=C(C)/C(O)=C/C(=O)CN, C7H11NO2

Frequencies (harmonic, cm-1): 41, 57, 112, 133, 135, 196, 221, 247, 317, 373, 398, 406, 464, 561, 566, 657, 713, 766, 814, 836, 912, 920, 924, 955, 968, 978, 1027, 1073, 1127, 1158, 1175, 1191, 1326, 1374, 1395, 1408, 1431, 1440, 1464, 1472, 1493, 1507, 1638, 1669, 1680, 1702, 3038, 3041, 3078, 3104, 3137, 3162, 3230, 3238, 3262, 3508, 3582
Zero-point energy: 4.761 eV
Entropy at 298.15 K (vibrations below 60 cm^-1 counted as 60): 431.6 J/(mol K)
Rotational constants (GHz): 3.253, 0.650, 0.547

21
C=C(C)/C(O)=C/C(=O)CN C7H11NO2
O -0.84 -1.55 -1.60
N -2.27 -3.37 -0.07
C -1.60 -2.25 0.55
C -0.15 -0.20 0.20
O 0.61 0.54 -1.90
H 2.45 3.52 -0.49
H -2.92 -3.02 -0.76
H 1.79 2.97 1.70
C -0.85 -1.32 -0.39
C 1.26 1.85 -0.04
H -1.60 -3.92 -0.59
H 1.92 2.48 -1.93
H 0.08 -0.27 -2.11
C 1.91 2.66 -0.87
H -2.32 -1.65 1.11
C 1.22 2.07 1.44
C 0.54 0.68 -0.58
H 1.66 1.23 1.98
H -0.89 -2.62 1.29
H -0.19 -0.06 1.27
H 0.20 2.20 1.80

C=C[C@@H](OC/C=C\O)S(C)(=O)=O, C7H12O4S

Frequencies (harmonic, cm-1): 44, 50, 92, 117, 138, 154, 174, 198, 222, 275, 284, 312, 329, 350, 431, 445, 519, 526, 592, 647, 700, 705, 717, 752, 870, 953, 963, 968, 973, 978, 987, 1003, 1026, 1055, 1065, 1132, 1162, 1188, 1248, 1261, 1298, 1316, 1341, 1351, 1355, 1386, 1418, 1444, 1451, 1459, 1466, 1533, 1688, 1702, 3010, 3043, 3066, 3092, 3162, 3173, 3185, 3190, 3196, 3219, 3260, 3630
Zero-point energy: 5.210 eV
Entropy at 298.15 K (vibrations below 60 cm^-1 counted as 60): 475.6 J/(mol K)
Rotational constants (GHz): 1.142, 0.675, 0.505

24
C=C[C@@H](OC/C=C\O)S(C)(=O)=O C7H12O4S
C -2.12 2.15 -0.01
H 1.81 -1.57 0.30
C -2.21 0.91 -0.48
H -1.15 2.60 0.19
O 0.17 0.69 -0.45
H 3.05 1.61 -0.83
H -0.08 -0.39 1.99
C 2.56 0.67 -0.63
H -1.01 -1.84 2.46
C 1.28 0.36 -1.33
H 4.04 0.13 0.76
H 1.18 0.95 -2.24
O 0.10 -2.22 -0.10
H 1.22 -0.70 -1.59
O -2.38 -2.10 -0.05
C -1.02 0.06 -0.77
C -1.01 -0.94 1.86
O 2.67 -1.33 0.70
H -3.17 0.45 -0.68
H -1.87 -0.32 2.08
C 3.12 -0.14 0.27
H -3.01 2.74 0.19
S -1.11 -1.48 0.19
H -1.05 -0.30 -1.81

OB(O)[C@@H]1CCC[C@@H]2CCN[C@@H]21, C8H16BNO2

Frequencies (harmonic, cm-1): 65, 72, 126, 153, 197, 227, 290, 309, 327, 340, 415, 480, 515, 541, 622, 657, 661, 733, 778, 795, 824, 845, 887, 901, 913, 925, 957, 975, 989, 1016, 1026, 1048, 1065, 1077, 1102, 1111, 1153, 1162, 1175, 1197, 1216, 1249, 1265, 1284, 1296, 1314, 1338, 1344, 1352, 1362, 1369, 1382, 1388, 1400, 1407, 1458, 1465, 1492, 1494, 1500, 1506, 1523, 2986, 3005, 3008, 3010, 3020, 3047, 3058, 3064, 3067, 3072, 3076, 3098, 3121, 3498, 3544, 3902
Zero-point energy: 6.796 eV
Entropy at 298.15 K (vibrations below 60 cm^-1 counted as 60): 428.5 J/(mol K)
Rotational constants (GHz): 1.449, 0.755, 0.553

28
OB(O)[C@@H]1CCC[C@@H]2CCN[C@@H]21 C8H16BNO2
H 0.75 2.03 -1.64
H 1.09 -1.80 0.47
H 0.88 -1.10 2.84
H -1.40 0.64 -1.17
C -0.56 0.27 -0.56
C -0.71 -1.93 -1.48
H -1.66 -2.00 -2.00
H 0.73 1.35 2.47
H -0.35 -2.94 -1.32
C -0.31 1.25 0.57
H -0.78 -0.62 2.57
C 0.29 -1.06 -2.29
C 0.20 -0.71 2.09
H -0.16 -0.75 -3.24
H 1.21 -1.58 -2.52
B 0.17 2.69 0.06
H -1.27 1.39 1.08
H -0.21 -2.67 1.25
H -1.90 -1.25 0.23
C 0.65 0.67 1.62
O 0.10 3.79 0.87
O 0.69 2.88 -1.17
N 0.58 0.14 -1.49
H 1.66 0.59 1.21
H -0.30 3.61 1.72
H 1.41 -0.05 -0.93
C -0.88 -1.18 -0.15
C 0.09 -1.67 0.91

OB(O)[C@@H]1CCC[C@H]2CCN[C@H]21, C8H16BNO2

Frequencies (harmonic, cm-1): 69, 96, 125, 166, 192, 225, 295, 315, 346, 378, 433, 477, 500, 572, 592, 616, 652, 717, 795, 823, 831, 864, 880, 898, 909, 934, 946, 968, 987, 1027, 1033, 1063, 1077, 1082, 1096, 1115, 1135, 1165, 1186, 1204, 1243, 1255, 1257, 1285, 1294, 1305, 1325, 1345, 1358, 1370, 1378, 1381, 1383, 1403, 1421, 1439, 1457, 1488, 1493, 1502, 1507, 1526, 2969, 3009, 3015, 3024, 3025, 3045, 3060, 3064, 3070, 3076, 3093, 3101, 3121, 3487, 3513, 3849
Zero-point energy: 6.802 eV
Entropy at 298.15 K (vibrations below 60 cm^-1 counted as 60): 423.8 J/(mol K)
Rotational constants (GHz): 1.310, 0.844, 0.573

28
OB(O)[C@@H]1CCC[C@H]2CCN[C@H]21 C8H16BNO2
C 1.01 0.35 -1.09
C -0.84 -0.35 0.52
H 1.13 1.99 0.33
C -0.02 1.09 -1.94
H -2.01 1.90 -1.84
H 2.65 1.65 -0.49
H -2.15 -0.51 -1.19
H 0.43 1.98 -2.38
H -1.05 2.23 -0.41
H 0.20 -1.67 -0.84
H -2.77 0.51 0.09
H -2.93 -2.41 2.19
H -0.54 0.45 1.21
C 2.12 0.19 1.07
C 1.76 1.19 -0.06
H 2.19 -1.67 0.23
H 1.73 0.53 2.03
B -1.39 -1.52 1.45
H -0.32 0.44 -2.77
H 3.19 0.06 1.19
H 0.37 -2.10 1.88
C 0.42 -0.78 -0.24
C -1.86 0.24 -0.45
O -0.54 -2.35 2.11
N 1.50 -1.11 0.72
C -1.28 1.46 -1.16
O -2.74 -1.69 1.59
H 1.74 -0.11 -1.76